Relaxed molecules: calculated positions (Å); atoms in the order of the SMILES, hydrogens last

**C=CO[C@@H](Cl)/C=C\[S@](C)=O**

atom x y z
C1 2.917 1.594 -0.008
C2 1.917 2.410 0.307
O3 0.616 2.074 0.569
C4 0.260 0.745 0.403
Cl5 0.825 -0.253 1.819
C6 -1.229 0.686 0.391
C7 -1.983 -0.180 -0.286
S8 -1.430 -1.418 -1.436
C9 -1.628 -2.796 -0.294
O10 0.024 -1.278 -1.679
H11 2.821 0.522 -0.068
H12 3.884 2.032 -0.201
H13 2.038 3.479 0.391
H14 0.719 0.290 -0.466
H15 -1.709 1.418 1.028
H16 -3.063 -0.145 -0.207
H17 -2.666 -2.854 0.030
H18 -1.352 -3.694 -0.840
H19 -0.960 -2.631 0.549

Double bonds: C1=C2, C6=C7, S8=O10

C4 [C@@H]: H14, Cl5, C6 clockwise seen from O3
C6=C7 Z: C4 and S8 on the same side

**C=CN[C@@H](C=C)C(=O)O**

atom x y z
C1 1.919 1.113 -1.141
C2 0.901 0.483 -1.740
N3 -0.149 -0.162 -1.114
C4 -0.033 -0.542 0.265
C5 -0.454 0.529 1.246
C6 -0.954 1.704 0.876
C7 -0.857 -1.796 0.483
O8 -1.505 -2.351 -0.364
O9 -0.771 -2.233 1.749
H10 2.008 1.184 -0.067
H11 2.668 1.599 -1.744
H12 0.826 0.475 -2.819
H13 -0.656 -0.832 -1.668
H14 1.006 -0.819 0.499
H15 -0.312 0.285 2.290
H16 -1.084 1.946 -0.169
H17 -1.232 2.441 1.614
H18 -1.319 -3.026 1.805

Double bonds: C1=C2, C5=C6, C7=O8

C4 [C@@H]: H14, C5, C7 clockwise seen from N3